# Bonds broken and formed, calculated (gas phase, 298.15 K, bond dissociation enthalpies in kJ/mol, from a machine-learned potential, ±2 kJ/mol)

Oc1ncc[nH]1 + OO (hydrogen peroxide) -> Oc1c[nH]c(O)n1 + O (water); broken C-H in Oc1ncc[nH]1 494, O-O in OO (hydrogen peroxide) 210; formed C-O in Oc1c[nH]c(O)n1 490, H-O in O (water) 496; ΔH 704 - 986 = -282 kJ/mol

c1ccc(-c2c[nH]cn2)cc1 + O (water) -> Oc1ccccc1 (phenol) + c1c[nH]cn1 (imidazole); broken C-C in c1ccc(-c2c[nH]cn2)cc1 521, O-H in O (water) 496; formed C-O in Oc1ccccc1 (phenol) 466, C-H in c1c[nH]cn1 (imidazole) 492; ΔH 1017 - 958 = 59 kJ/mol

c1ccc(Cc2c[nH]c(C3CC3)n2)cc1 + CCl (chloromethane) -> C (methane) + ClC1CC1c1nc(Cc2ccccc2)c[nH]1; broken H-C in c1ccc(Cc2c[nH]c(C3CC3)n2)cc1 455, C-Cl in CCl (chloromethane) 350; formed H-C in C (methane) 438, C-Cl in ClC1CC1c1nc(Cc2ccccc2)c[nH]1 382; ΔH 805 - 820 = -15 kJ/mol